Heats of reaction, computed (gas phase, 298.15 K, machine-learned potential, ±0.04 eV)

reaction	type	ΔH (eV)
CC(=O)COC(=O)OCOc1ccccc1 + O -> CC(=O)CO + O=C(O)OCOc1ccccc1	hydrolysis of the C(=O)-O bond	0.022
CC(=O)COC(=O)OCOc1ccccc1 + C -> CC + O=CCOC(=O)OCOc1ccccc1	exchange of groups with methane	0.479
COC(=O)c1cccc(OCCl)c1 + O -> COC(=O)c1cccc(OCO)c1 + Cl	exchange of chlorine for hydroxyl	0.004
COC(=O)c1cccc(OCCl)c1 + O -> CO + O=C(O)c1cccc(OCCl)c1	hydrolysis of the C(=O)-O bond	0.217